Electron affinities of radicals, computed (isolated molecules, 298.15 K, machine-learned potential, ±3 kJ/mol)

radical	anion	electron affinity (kJ/mol)
CC[C](N)C(=O)NCCc1ccccc1	CC[C-](N)C(=O)NCCc1ccccc1	96
CCC(N)C(=O)[N]CCc1ccccc1	CCC(N)C(=O)[N-]CCc1ccccc1	293
O=CC1=C[N]C(C=O)=N1	O=Cc1c[n-]c(C=O)n1	383
[CH2]S(=O)(=O)c1cccc(C(F)F)c1CN	[CH2-]S(=O)(=O)c1cccc(C(F)F)c1CN	261
CS(=O)(=O)c1cccc(C(F)F)c1C[NH]	CS(=O)(=O)c1cccc(C(F)F)c1C[NH-]	168
[O]P(=O)(O)OC=CF	O=P([O-])(O)OC=CF	460